Stick-man cut from silicon, H50Si38, heated, 1.5 ps at each temperature, computed

temperature (K),bonds left from before heating,pieces,outcome
300,100%,1,holds its shape
700,100%,1,holds its shape
1100,100%,1,holds its shape
1600,100%,1,holds its shape
2200,100%,1,holds its shape